# Effects of one substituent, calculated (gas phase, 298.15 K, ±0.5 kcal/mol)

## Bond dissociation enthalpy

{"substituent": "tert-butyl", "molecule": "CC(C)(C)c1ccc2ccccc2c1", "product": "CC(C)(C)c1[c]cc2ccccc2c1 + [H]", "bond_dissociation_enthalpy_kcal_per_mol": 111.3}
{"substituent": "mercapto", "molecule": "Sc1ccc2ccccc2c1", "product": "Sc1[c]cc2ccccc2c1 + [H]", "bond_dissociation_enthalpy_kcal_per_mol": 113.0}
{"substituent": "carboxy", "molecule": "O=C(O)c1ccc2ccccc2c1", "product": "O=C(O)c1[c]cc2ccccc2c1 + [H]", "bond_dissociation_enthalpy_kcal_per_mol": 114.2}
{"substituent": "methylsulfonyl", "molecule": "CS(=O)(=O)c1ccc2ccccc2c1", "product": "CS(=O)(=O)c1[c]cc2ccccc2c1 + [H]", "bond_dissociation_enthalpy_kcal_per_mol": 114.3}
{"substituent": "nitro", "molecule": "O=[N+]([O-])c1ccc2ccccc2c1", "product": "O=[N+]([O-])c1[c]cc2ccccc2c1 + [H]", "bond_dissociation_enthalpy_kcal_per_mol": 115.6}

## Deprotonation enthalpy

{"substituent": "acetamido", "molecule": "CC(=O)NCCCC=O", "product": "CC(=O)NCC[CH-]C=O", "deprotonation_enthalpy_kcal_per_mol": 346.1}
{"substituent": "2-furyl", "molecule": "O=CCCCc1ccco1", "product": "O=C[CH-]CCc1ccco1", "deprotonation_enthalpy_kcal_per_mol": 360.8}
{"substituent": "benzyl", "molecule": "O=CCCCCc1ccccc1", "product": "O=C[CH-]CCCc1ccccc1", "deprotonation_enthalpy_kcal_per_mol": 361.6}
{"substituent": "tert-butyl", "molecule": "CC(C)(C)CCCC=O", "product": "CC(C)(C)CC[CH-]C=O", "deprotonation_enthalpy_kcal_per_mol": 361.8}
{"substituent": "vinyl", "molecule": "C=CCCCC=O", "product": "C=CCC[CH-]C=O", "deprotonation_enthalpy_kcal_per_mol": 362.1}

## Proton affinity

{"substituent": "nitro", "molecule": "O=C(CC(O)CO)C[N+](=O)[O-]", "product": "O=[N+]([O-])CC(=[OH+])CC(O)CO", "proton_affinity_kcal_per_mol": 199.7}
{"substituent": "4-nitrophenyl", "molecule": "O=C(Cc1ccc([N+](=O)[O-])cc1)CC(O)CO", "product": "O=[N+]([O-])c1ccc(CC(=[OH+])CC(O)CO)cc1", "proton_affinity_kcal_per_mol": 206.9}
{"substituent": "acetoxy", "molecule": "CC(=O)OCC(=O)CC(O)CO", "product": "CC(=O)OCC(=[OH+])CC(O)CO", "proton_affinity_kcal_per_mol": 207.7}
{"substituent": "H", "molecule": "CC(=O)CC(O)CO", "product": "CC(=[OH+])CC(O)CO", "proton_affinity_kcal_per_mol": 209.9}
{"substituent": "trimethylsilyl", "molecule": "C[Si](C)(C)CC(=O)CC(O)CO", "product": "C[Si](C)(C)CC(=[OH+])CC(O)CO", "proton_affinity_kcal_per_mol": 218.7}